**Geometry, calculated (gas phase, Å, at the energy minimum)**

C[S@@](=O)[C@H](N)C[Si](C)(C)C, C6H17NOSSi

27
C[S@@](=O)[C@H](N)C[Si](C)(C)C C6H17NOSSi
C 3.169 -1.654 -0.126
S 1.792 -2.213 -1.135
O 1.558 -3.638 -0.767
C 0.458 -1.281 -0.258
N -0.802 -1.916 -0.548
C 0.456 0.186 -0.639
Si -0.908 1.192 0.207
C -0.380 2.985 0.149
C -1.064 0.631 1.979
C -2.536 1.006 -0.684
H 3.316 -0.584 -0.258
H 2.959 -1.901 0.913
H 4.050 -2.192 -0.465
H 0.679 -1.422 0.803
H -0.712 -2.918 -0.412
H -1.059 -1.764 -1.516
H 1.414 0.642 -0.377
H 0.356 0.281 -1.726
H -0.227 3.321 -0.878
H 0.552 3.143 0.694
H -1.139 3.628 0.596
H -1.399 -0.405 2.026
H -0.113 0.707 2.509
H -1.790 1.244 2.514
H -2.896 -0.020 -0.624
H -2.445 1.279 -1.737
H -3.289 1.659 -0.240

Rotational constants (GHz): 1.759, 0.484, 0.443

C[S@@](=O)[C@@H](N)Cc1ccc(C(F)(F)F)cc1, C10H12F3NOS

28
C[S@@](=O)[C@@H](N)Cc1ccc(C(F)(F)F)cc1 C10H12F3NOS
C -3.888 0.505 -1.214
S -2.499 -0.052 -0.218
O -2.930 -1.332 0.406
C -1.394 -0.481 -1.637
N -0.817 0.683 -2.254
C -0.325 -1.446 -1.125
C 0.620 -0.818 -0.136
C 0.344 -0.859 1.233
C 1.199 -0.257 2.146
C 2.345 0.390 1.696
C 3.245 1.083 2.673
F 3.227 0.498 3.875
F 2.880 2.362 2.860
F 4.516 1.103 2.258
C 2.638 0.434 0.337
C 1.778 -0.170 -0.570
H -4.674 0.789 -0.519
H -3.604 1.368 -1.813
H -4.221 -0.324 -1.836
H -2.025 -1.006 -2.358
H -0.286 1.233 -1.591
H -1.508 1.275 -2.691
H -0.829 -2.298 -0.673
H 0.229 -1.794 -1.998
H -0.549 -1.365 1.579
H 0.982 -0.298 3.203
H 3.537 0.925 -0.006
H 2.009 -0.148 -1.627

Rotational constants (GHz): 1.068, 0.211, 0.200

C[S@@](=O)[C@H](N)Cc1ccc(C(F)(F)F)cc1, C10H12F3NOS

28
C[S@@](=O)[C@H](N)Cc1ccc(C(F)(F)F)cc1 C10H12F3NOS
C -1.085 2.065 -2.933
S -0.076 0.768 -2.216
O 1.037 0.511 -3.173
C 0.726 1.797 -0.891
N 1.573 2.817 -1.437
C 1.565 0.840 -0.043
C 0.755 -0.219 0.652
C 0.027 0.097 1.800
C -0.747 -0.862 2.439
C -0.799 -2.154 1.926
C -1.593 -3.200 2.648
F -2.701 -2.691 3.201
F -1.972 -4.194 1.838
F -0.888 -3.757 3.644
C -0.079 -2.486 0.786
C 0.693 -1.519 0.154
H -1.602 1.627 -3.782
H -1.808 2.409 -2.195
H -0.444 2.876 -3.275
H -0.079 2.235 -0.298
H 2.156 2.410 -2.163
H 1.043 3.569 -1.853
H 2.312 0.380 -0.694
H 2.097 1.452 0.684
H 0.075 1.100 2.204
H -1.306 -0.610 3.328
H -0.125 -3.490 0.391
H 1.246 -1.772 -0.741

Rotational constants (GHz): 1.117, 0.199, 0.191

C[S@@](=O)[C@@H](N)Cc1ccc(F)cc1, C9H12FNOS

25
C[S@@](=O)[C@@H](N)Cc1ccc(F)cc1 C9H12FNOS
C -0.584 3.388 1.122
S -0.986 1.680 0.731
O -2.329 1.712 0.093
C 0.257 1.487 -0.625
N 1.599 1.356 -0.124
C -0.154 0.283 -1.470
C -0.058 -1.026 -0.733
C 1.131 -1.758 -0.733
C 1.242 -2.950 -0.024
C 0.142 -3.399 0.682
F 0.238 -4.552 1.367
C -1.056 -2.708 0.701
C -1.148 -1.519 -0.012
H -1.272 3.697 1.904
H 0.438 3.464 1.489
H -0.735 3.995 0.230
H 0.175 2.392 -1.230
H 1.913 2.176 0.373
H 1.693 0.548 0.479
H 0.504 0.270 -2.339
H -1.174 0.446 -1.815
H 1.979 -1.393 -1.297
H 2.155 -3.527 -0.021
H -1.892 -3.100 1.261
H -2.077 -0.962 -0.008

Rotational constants (GHz): 1.451, 0.384, 0.349